Conformers (calculated, gas phase, atoms numbered as in the SMILES, hydrogens last, ±0.4 kJ/mol):

O[C@@H](Cc1nnns1)[C@H]1Cc2ocnc2C[C@H](OC(F)(F)F)C1:

conformer,shape,relative energy (kJ/mol)
1,H24-O1-C2-C3 63°; O1-C2-C3-C4 -65°; C2-C3-C4-N5 21°; O1-C2-C9-C10 57°; C16-C17-O18-C19 127°; hydrogen bond O1-H···N5 2.06 Å,0.0
2,H24-O1-C2-C3 78°; O1-C2-C3-C4 63°; C2-C3-C4-N5 121°; O1-C2-C9-C10 59°; C16-C17-O18-C19 114°,7.2
3,H24-O1-C2-C3 66°; O1-C2-C3-C4 -60°; C2-C3-C4-N5 7°; O1-C2-C9-C10 58°; C16-C17-O18-C19 106°; hydrogen bond O1-H···N5 2.07 Å,7.5
4,H24-O1-C2-C3 -172°; O1-C2-C3-C4 64°; C2-C3-C4-N5 113°; O1-C2-C9-C10 -177°; C16-C17-O18-C19 155°,8.4
5,H24-O1-C2-C3 60°; O1-C2-C3-C4 -67°; C2-C3-C4-N5 30°; O1-C2-C9-C10 -62°; C16-C17-O18-C19 127°; hydrogen bond O1-H···N5 2.05 Å,12.2

O[C@@H](Cc1nnsn1)c1ccccc1:

conformer,shape,relative energy (kJ/mol)
1,H15-O1-C2-C3 -46°; O1-C2-C3-C4 71°; C2-C3-C4-N5 -53°; O1-C2-C9-C10 -17°; hydrogen bond O1-H···N5 2.07 Å,0.0
2,H15-O1-C2-C3 55°; O1-C2-C3-C4 -67°; C2-C3-C4-N5 39°; O1-C2-C9-C10 158°; hydrogen bond O1-H···N5 2.05 Å,0.6
3,H15-O1-C2-C3 -177°; O1-C2-C3-C4 179°; C2-C3-C4-N5 61°; O1-C2-C9-C10 143°,2.1
4,H15-O1-C2-C3 64°; O1-C2-C3-C4 179°; C2-C3-C4-N5 63°; O1-C2-C9-C10 147°,8.1